# Vibrations, computed (isolated molecules, harmonic)

## COCN(C)C(=O)C[S@@](C)=O, C6H13NO3S

Frequencies (harmonic, cm-1): 37, 46, 72, 85, 100, 136, 160, 196, 211, 234, 253, 306, 338, 361, 397, 446, 467, 504, 579, 684, 697, 765, 814, 885, 946, 959, 998, 1005, 1068, 1082, 1124, 1150, 1166, 1184, 1199, 1226, 1261, 1292, 1339, 1344, 1412, 1436, 1449, 1456, 1465, 1478, 1487, 1501, 1513, 1518, 1531, 1542, 1714, 3004, 3034, 3043, 3051, 3071, 3086, 3108, 3149, 3151, 3154, 3157, 3168, 3174
Zero-point energy: 5.391 eV
Entropy at 298.15 K (vibrations below 60 cm^-1 counted as 60): 482.6 J/(mol K)
Rotational constants (GHz): 1.522, 0.647, 0.551

## FC(F)[C@@H]1CCCC[C@H]1C#CC(F)(F)F, C10H11F5

Frequencies (harmonic, cm-1): 3, 39, 46, 79, 94, 131, 144, 187, 232, 258, 295, 324, 358, 438, 444, 456, 478, 483, 534, 563, 605, 619, 621, 719, 779, 804, 855, 871, 903, 926, 977, 1010, 1064, 1072, 1081, 1099, 1120, 1150, 1162, 1185, 1192, 1196, 1239, 1267, 1273, 1313, 1319, 1336, 1344, 1361, 1375, 1388, 1394, 1401, 1417, 1430, 1492, 1494, 1500, 1510, 2326, 3024, 3029, 3030, 3036, 3044, 3050, 3087, 3089, 3096, 3108, 3109
Zero-point energy: 5.423 eV
Entropy at 298.15 K (vibrations below 60 cm^-1 counted as 60): 501.7 J/(mol K)
Rotational constants (GHz): 0.858, 0.298, 0.245

## O[C@@H]([C@@H]1CCOC1)[C@@H]1CC[C@H]2CCCCC[C@@H]2C1, C16H28O2

Frequencies (harmonic, cm-1): 29, 42, 67, 81, 92, 108, 132, 164, 172, 205, 234, 248, 264, 278, 287, 300, 336, 359, 390, 395, 422, 461, 478, 504, 538, 544, 621, 685, 716, 746, 761, 804, 855, 864, 865, 877, 907, 917, 930, 939, 962, 971, 976, 985, 995, 1011, 1033, 1045, 1070, 1084, 1090, 1095, 1103, 1113, 1123, 1133, 1137, 1142, 1150, 1164, 1186, 1195, 1201, 1223, 1234, 1240, 1247, 1256, 1274, 1289, 1292, 1305, 1308, 1313, 1321, 1323, 1331, 1339, 1352, 1354, 1368, 1370, 1378, 1380, 1386, 1395, 1396, 1400, 1404, 1406, 1408, 1414, 1453, 1483, 1486, 1491, 1492, 1494, 1495, 1502, 1507, 1513, 1528, 1538, 2958, 2963, 2975, 2993, 2998, 3003, 3009, 3012, 3013, 3014, 3022, 3022, 3024, 3031, 3044, 3054, 3054, 3055, 3056, 3058, 3065, 3069, 3071, 3075, 3079, 3101, 3134, 3844
Zero-point energy: 11.535 eV
Entropy at 298.15 K (vibrations below 60 cm^-1 counted as 60): 558.7 J/(mol K)
Rotational constants (GHz): 0.887, 0.187, 0.170

## O[C@@H]([C@@H]1CCOC1)[C@H]1CC[C@@H]2CCCCC[C@@H]2C1, C16H28O2

Frequencies (harmonic, cm-1): 30, 38, 63, 98, 100, 120, 150, 173, 206, 212, 263, 272, 296, 312, 318, 327, 353, 385, 408, 440, 469, 512, 529, 548, 588, 621, 644, 682, 725, 777, 783, 810, 834, 838, 842, 847, 894, 897, 935, 939, 950, 961, 972, 992, 993, 1000, 1003, 1037, 1050, 1061, 1080, 1087, 1091, 1103, 1114, 1123, 1131, 1142, 1160, 1169, 1181, 1211, 1215, 1227, 1241, 1252, 1255, 1261, 1276, 1284, 1290, 1294, 1310, 1318, 1321, 1333, 1340, 1344, 1354, 1360, 1364, 1369, 1372, 1380, 1382, 1388, 1395, 1403, 1404, 1406, 1416, 1424, 1464, 1484, 1486, 1488, 1490, 1496, 1500, 1504, 1508, 1515, 1516, 1530, 2945, 2975, 2993, 3001, 3004, 3007, 3014, 3017, 3023, 3024, 3025, 3025, 3031, 3034, 3051, 3057, 3061, 3062, 3068, 3070, 3079, 3080, 3100, 3106, 3109, 3119, 3137, 3732
Zero-point energy: 11.580 eV
Entropy at 298.15 K (vibrations below 60 cm^-1 counted as 60): 542.7 J/(mol K)
Rotational constants (GHz): 1.009, 0.197, 0.185

## CP(C)CN(C=O)Cc1ccncc1, C10H15N2OP

Frequencies (harmonic, cm-1): 20, 33, 35, 62, 76, 130, 181, 188, 198, 212, 239, 265, 284, 318, 340, 383, 388, 445, 488, 590, 673, 681, 700, 718, 736, 747, 806, 816, 834, 840, 887, 890, 920, 955, 968, 977, 999, 1006, 1008, 1022, 1090, 1107, 1177, 1229, 1235, 1244, 1262, 1299, 1313, 1320, 1337, 1347, 1401, 1426, 1447, 1452, 1461, 1468, 1472, 1477, 1480, 1483, 1531, 1615, 1648, 1744, 2982, 3027, 3032, 3035, 3038, 3084, 3106, 3115, 3123, 3129, 3130, 3172, 3174, 3189, 3195
Zero-point energy: 6.488 eV
Entropy at 298.15 K (vibrations below 60 cm^-1 counted as 60): 517.1 J/(mol K)
Rotational constants (GHz): 1.031, 0.336, 0.290

## CS[C@@]1(C)C[C@@]1(/N=C/c1ncn[nH]1)[C@@H](N)CCO, C11H19N5OS

Frequencies (harmonic, cm-1): 27, 38, 48, 57, 64, 93, 104, 113, 123, 142, 174, 178, 217, 222, 233, 248, 266, 289, 294, 304, 341, 361, 385, 413, 453, 469, 515, 540, 580, 614, 680, 703, 734, 742, 761, 814, 842, 880, 892, 903, 906, 932, 958, 970, 976, 977, 986, 998, 1020, 1049, 1054, 1064, 1096, 1108, 1129, 1135, 1150, 1166, 1196, 1205, 1246, 1270, 1283, 1297, 1306, 1318, 1327, 1337, 1354, 1360, 1404, 1416, 1432, 1439, 1451, 1473, 1473, 1482, 1491, 1500, 1504, 1510, 1527, 1579, 1652, 1697, 3018, 3034, 3043, 3045, 3071, 3084, 3096, 3105, 3117, 3126, 3129, 3133, 3145, 3215, 3278, 3495, 3585, 3668, 3864
Zero-point energy: 8.388 eV
Entropy at 298.15 K (vibrations below 60 cm^-1 counted as 60): 607.8 J/(mol K)
Rotational constants (GHz): 0.482, 0.233, 0.181